Calculated geometry and vibrations (isolated molecules, Å, at the energy minimum)

**F[C@H]1OCC[C@@H]1/N=C\c1nnnn1C(F)(F)F, C7H7F4N5O**

24
F[C@H]1OCC[C@@H]1/N=C\c1nnnn1C(F)(F)F C7H7F4N5O
F 0.1893 -3.0166 -2.1454
N 0.9096 -0.6000 0.3933
N -1.6310 1.0199 -0.2788
C 0.8202 -0.2003 -2.0261
N -2.8293 2.0550 1.2277
C 2.2067 -0.7703 -2.3162
H -0.7475 -1.1488 -0.8260
C 0.3009 0.2386 1.1276
H 0.1461 -0.3530 -2.8652
C 1.0008 -2.3870 -1.2063
F -1.2373 0.5077 3.7656
N -2.7525 1.7435 -0.0134
H 2.9978 -0.2034 -1.8293
C -1.4731 1.6906 3.2170
O 2.2214 -2.0952 -1.7549
H 1.1330 -3.0796 -0.3797
H 0.7855 0.5334 2.0533
C -0.9962 0.8872 0.8651
C 0.3363 -1.0630 -0.8565
H 2.4154 -0.8395 -3.3813
N -1.7303 1.5268 1.8131
F -0.3974 2.4456 3.3972
H 0.8334 0.8575 -1.7794
F -2.5018 2.2509 3.7984

Frequencies (harmonic, cm-1): 16, 32, 50, 75, 98, 116, 127, 131, 194, 224, 264, 310, 389, 412, 416, 453, 514, 530, 570, 606, 636, 698, 712, 744, 767, 800, 819, 883, 914, 932, 959, 990, 990, 1002, 1024, 1083, 1099, 1102, 1128, 1141, 1185, 1222, 1228, 1244, 1285, 1287, 1307, 1320, 1340, 1347, 1366, 1400, 1413, 1422, 1475, 1489, 1533, 1535, 1688, 3072, 3093, 3108, 3121, 3134, 3143, 3153
Zero-point energy: 102.7 kcal/mol
Entropy at 298.15 K (vibrations below 60 cm^-1 counted as 60): 510.2 J/(mol K)
Rotational constants (GHz): 1.101, 0.225, 0.211

**F[C@H]1OCCS1, C3H5FOS**

11
F[C@H]1OCCS1 C3H5FOS
H -0.0736 -0.9366 1.7888
C 0.7575 -0.3037 -1.2148
C -0.1340 0.8387 0.5478
H -1.7008 -0.5143 1.2011
H 0.1753 1.4423 1.3955
H 1.6830 -0.7430 -1.5707
S -0.3780 -1.5483 -0.5234
H -0.8798 1.3736 -0.0410
C -0.6424 -0.5317 0.9557
F 0.1574 0.3073 -2.2972
O 1.0355 0.6155 -0.2417

Frequencies (harmonic, cm-1): 107, 244, 361, 476, 567, 631, 724, 811, 884, 957, 998, 1016, 1053, 1146, 1188, 1249, 1288, 1322, 1371, 1400, 1490, 1518, 3064, 3083, 3141, 3150, 3152
Zero-point energy: 52.0 kcal/mol
Entropy at 298.15 K (vibrations below 60 cm^-1 counted as 60): 317.3 J/(mol K)
Rotational constants (GHz): 4.141, 3.297, 2.179